## Tautomers, computed (gas phase, 298.15 K, from a machine-learned potential, ±2 kJ/mol)

tautomer A	tautomer B	ΔH (A to B) (kJ/mol)	ΔG (A to B) (kJ/mol)	B at equilibrium (%)
C[Si](C)(CC=NO)c1ncncn1	C[Si](C)(CCN=O)c1ncncn1	73	71	<1